**Proton affinities, calculated (isolated molecules, 298.15 K, ±1.9 kJ/mol)**

C=CCC1COCO1

{"ion_formed": "C=CCC1COC[OH+]1", "atom": "O", "proton_affinity_kj_per_mol": 828.1}
{"ion_formed": "C=CCC1C[OH+]CO1", "atom": "O", "proton_affinity_kj_per_mol": 809.8}

CC#CC1COCO1

{"ion_formed": "CC#CC1COC[OH+]1", "atom": "O", "proton_affinity_kj_per_mol": 811.5}
{"ion_formed": "CC#CC1C[OH+]CO1", "atom": "O", "proton_affinity_kj_per_mol": 803.1}

CC(=O)CC1COCO1

{"ion_formed": "CC(=[OH+])CC1COCO1", "atom": "O", "proton_affinity_kj_per_mol": 874.9}

CC(=O)OC1COCO1

{"ion_formed": "CC(=[OH+])OC1COCO1", "atom": "O", "proton_affinity_kj_per_mol": 833.0}
{"ion_formed": "CC(=O)[OH+]C1COCO1", "atom": "O", "proton_affinity_kj_per_mol": 764.0}

CC1COCO1

{"ion_formed": "CC1COC[OH+]1", "atom": "O", "proton_affinity_kj_per_mol": 802.4}
{"ion_formed": "CC1C[OH+]CO1", "atom": "O", "proton_affinity_kj_per_mol": 800.3}

COC(=O)C1COCO1

{"ion_formed": "COC(=[OH+])C1COCO1", "atom": "O", "proton_affinity_kj_per_mol": 849.7}
{"ion_formed": "COC(=O)C1COC[OH+]1", "atom": "O", "proton_affinity_kj_per_mol": 829.9}
{"ion_formed": "COC(=O)C1C[OH+]CO1", "atom": "O", "proton_affinity_kj_per_mol": 784.0}
{"ion_formed": "C[OH+]C(=O)C1COCO1", "atom": "O", "proton_affinity_kj_per_mol": 772.0}

CP(C)C1COCO1

{"ion_formed": "C[PH+](C)C1COCO1", "atom": "P", "proton_affinity_kj_per_mol": 946.2}
{"ion_formed": "CP(C)C1COC[OH+]1", "atom": "O", "proton_affinity_kj_per_mol": 813.9}
{"ion_formed": "CP(C)C1C[OH+]CO1", "atom": "O", "proton_affinity_kj_per_mol": 802.6}

CS(=O)(=O)C1COCO1

{"ion_formed": "CS(=O)(=[OH+])C1COCO1", "atom": "O", "proton_affinity_kj_per_mol": 817.6}
{"ion_formed": "CS(=O)(=O)C1C[OH+]CO1", "atom": "O", "proton_affinity_kj_per_mol": 799.3}
{"ion_formed": "CS(=O)(=O)C1COC[OH+]1", "atom": "O", "proton_affinity_kj_per_mol": 772.3}

CS(=O)C1COCO1

{"ion_formed": "CS(=[OH+])C1COCO1", "atom": "O", "proton_affinity_kj_per_mol": 890.2}

CSC1COCO1

{"ion_formed": "C[SH+]C1COCO1", "atom": "S", "proton_affinity_kj_per_mol": 836.5}
{"ion_formed": "CSC1COC[OH+]1", "atom": "O", "proton_affinity_kj_per_mol": 800.0}
{"ion_formed": "CSC1C[OH+]CO1", "atom": "O", "proton_affinity_kj_per_mol": 789.9}

ClC1COCO1

{"ion_formed": "ClC1C[OH+]CO1", "atom": "O", "proton_affinity_kj_per_mol": 755.2}
{"ion_formed": "ClC1COC[OH+]1", "atom": "O", "proton_affinity_kj_per_mol": 748.8}

ClCC1COCO1

{"ion_formed": "ClCC1C[OH+]CO1", "atom": "O", "proton_affinity_kj_per_mol": 792.1}
{"ion_formed": "ClCC1COC[OH+]1", "atom": "O", "proton_affinity_kj_per_mol": 791.7}